Calculated binding of pairs of molecules (gas phase, best geometry found, against the relaxed molecules far apart, machine-learned potential, ±0.4 kJ/mol)

pair                             interaction energy (kJ/mol)  closest contact
[SiH4] with BrBr                 -7                           H···Br 2.70 Å
NC(=O)CCBr with C                -7                           H···H 2.55 Å
O=c1cccc[nH]1 with FF            -10                          H···F 2.33 Å
CCC1=C[C@@H]1[SiH3] with CN(C)C  -16                          H···N 2.44 Å
C=COCCl with COC                 -19                          H···O 2.29 Å
N#C/C=C/CN with CN(C)C           -22                          H···N 2.17 Å
OCO with Cl                      -28                          O···H 1.84 Å
OCCN1CC1 with CNC(C)=O           -32                          N···H 2.01 Å